Heats of reaction, calculated (gas phase, 298.15 K, machine-learned potential, ±3 kJ/mol):

reaction	type	ΔH (kJ/mol)
ClC1Nc2conc2N1 + Cl → c1onc2c1NCN2 + ClCl	reverse of the chlorination of a saturated carbon	155.5
O=[N+]([O-])c1scc2c1CCC2 + O → c1scc2c1CCC2 + O[N+](=O)[O-]	reverse of the nitration of the aromatic ring with nitric acid	118.3
ClC1CCCc2cscc21 + Cl → c1scc2c1CCCC2 + ClCl	reverse of the chlorination of a saturated carbon	128.9